# Bonds broken and formed (computed, gas phase, 298.15 K, bond dissociation enthalpies in kJ/mol, from a machine-learned potential, ±2 kJ/mol)

C#Cc1ccc(SC)cn1 + CCl -> CSc1ccc(C)nc1 + C#CCl; broken C-C in C#Cc1ccc(SC)cn1 560, C-Cl in CCl 350; formed C-C in CSc1ccc(C)nc1 419, C-Cl in C#CCl 459; ΔH 910 - 878 = 32 kJ/mol